Computed reaction energies (isolated molecules, 298.15 K, ±2 to 4 kJ/mol):

reaction	type	heat of reaction (kJ/mol)	Gibbs energy of reaction (kJ/mol)
COC(=O)C(NC(=O)c1ccccc1)C(=O)O + O[N+](=O)[O-] -> COC(=O)C(NC(=O)c1ccccc1[N+](=O)[O-])C(=O)O + O	nitration of the aromatic ring with nitric acid	-100.5	-93.2
COC(=O)C(NC(=O)c1ccccc1)C(=O)O + O -> CO + O=C(NC(C(=O)O)C(=O)O)c1ccccc1	hydrolysis of the C(=O)-O bond	26.5	21.5
COC(=O)C(NC(=O)c1ccccc1)C(=O)O + CN -> CNC(=O)C(NC(=O)c1ccccc1)C(=O)OC + O	condensation of the acid with methylamine	-39.5	-38.9
COC(=O)C(NC(=O)c1ccccc1)C(=O)O + CO -> COC(=O)C(NC(=O)c1ccccc1)C(=O)OC + O	esterification with methanol	-13.2	-11.2
COCC(=NCSC)OC + OO -> COCC(=NCS(C)=O)OC + O	oxidation of the sulfur atom with hydrogen peroxide	-214.0	-209.6
COCC(=NCSC)OC + C -> COC + COC(C)=NCSC	exchange of groups with methane	8.7	-0.9
COCC(=NCSC)OC + ClCl -> COC(COCCl)=NCSC + Cl	chlorination of a saturated carbon	-121.7	-120.5
COCC(=NCSC)OC + ClCl -> COCC(=NC(Cl)SC)OC + Cl	chlorination of a saturated carbon	-124.8	-122.2
COC(=O)C(N)C(=O)OCN(C)C + ClCl -> COC(=O)C(N)C(=O)OCN(C)CCl + Cl	chlorination of a saturated carbon	-129.0	-126.1
COC(=O)C(N)C(=O)OCN(C)C + C -> CC(=O)OCN(C)C + COC(=O)CN	exchange of groups with methane	9.3	-8.4
COC(=O)C(N)C(=O)OCN(C)C + C -> CC(N)C(=O)OCN(C)C + COC=O	exchange of groups with methane	28.0	15.3
COC(=O)C(N)C(=O)OCN(C)C + O -> CN(C)COC(=O)C(N)C(=O)O + CO	hydrolysis of the C(=O)-O bond	14.1	10.6
c1ccc(Cc2coc(C3CC3)n2)cc1 + O[N+](=O)[O-] -> O=[N+]([O-])c1oc(C2CC2)nc1Cc1ccccc1 + O	nitration of the aromatic ring with nitric acid	-105.7	-97.8
c1ccc(Cc2coc(C3CC3)n2)cc1 + C -> Cc1ccccc1 + Cc1coc(C2CC2)n1	exchange of groups with methane	11.2	-2.5
c1ccc(Cc2coc(C3CC3)n2)cc1 + [H][H] -> CC(C)c1nc(Cc2ccccc2)co1	opening of the three-membered ring with hydrogen	-153.0	-119.6
c1ccc(Cc2coc(C3CC3)n2)cc1 + ClCl -> Clc1ccc(Cc2coc(C3CC3)n2)cc1 + Cl	chlorination of the aromatic ring	-122.2	-118.8
Cc1c[nH]c2cc(C(F)(F)F)ccc12 + C -> Cc1ccc2c(C)c[nH]c2c1 + FC(F)F	exchange of groups with methane	29.7	19.1
Cc1c[nH]c2cc(C(F)(F)F)ccc12 + O[N+](=O)[O-] -> Cc1c([N+](=O)[O-])[nH]c2cc(C(F)(F)F)ccc12 + O	nitration of the aromatic ring with nitric acid	-122.7	-116.8
Cc1c[nH]c2cc(C(F)(F)F)ccc12 + ClCl -> FC(F)(F)c1ccc2c(CCl)c[nH]c2c1 + Cl	chlorination of a saturated carbon	-114.2	-111.2
Cc1c[nH]c2cc(C(F)(F)F)ccc12 + O[N+](=O)[O-] -> Cc1c[nH]c2c([N+](=O)[O-])c(C(F)(F)F)ccc12 + O	nitration of the aromatic ring with nitric acid	-101.3	-92.3
NC(=O)c1cc(O)ncn1 + ClCl -> NC(=O)c1cc(O)nc(Cl)n1 + Cl	chlorination of the aromatic ring	-123.3	-121.0
NC(=O)c1cc(O)ncn1 + ClCl -> NC(=O)c1ncnc(O)c1Cl + Cl	chlorination of the aromatic ring	-85.4	-83.0
NC(=O)c1cc(O)ncn1 + O[N+](=O)[O-] -> NC(=O)c1ncnc(O)c1[N+](=O)[O-] + O	nitration of the aromatic ring with nitric acid	-69.7	-63.8
NC(=O)c1cc(O)ncn1 + O -> N + O=C(O)c1cc(O)ncn1	hydrolysis of the C(=O)-N bond	18.5	20.1
FCCC(F)(F)F + C -> CCC(F)(F)F + CF	exchange of groups with methane	13.4	9.3
FCCC(F)(F)F + ClCl -> FCC(Cl)C(F)(F)F + Cl	chlorination of a saturated carbon	-97.8	-94.1
FCCC(F)(F)F + ClCl -> FC(Cl)CC(F)(F)F + Cl	chlorination of a saturated carbon	-121.8	-118.1
FCCC(F)(F)F + C -> CCCF + FC(F)F	exchange of groups with methane	31.9	26.1
SC1CC(Br)CO1 + N -> NC1COC(S)C1 + Br	exchange of bromine for amino	13.7	15.8
SC1CC(Br)CO1 -> SC1C=CCO1 + Br	loss of hydrogen bromide	65.9	19.9
SC1CC(Br)CO1 + Cl -> SC1CC(Cl)CO1 + Br	exchange of bromine for chlorine	7.3	7.0
SC1CC(Br)CO1 -> SC1CC=CO1 + Br	loss of hydrogen bromide	56.5	11.0
CC(C)(C)C=CCC1CC1 + O -> CC(C)(C)CC(O)CC1CC1	addition of water to the C=C bond	-39.8	9.8
CC(C)(C)C=CCC1CC1 + Cl -> CC(C)(C)CC(Cl)CC1CC1	addition of hydrogen chloride to the C=C bond	-58.7	-11.7
CC(C)(C)C=CCC1CC1 + C=CC=C -> CC(C)(C)C1CC=CCC1CC1CC1	Diels-Alder reaction with 1,3-butadiene	-137.9	-70.8
CC(C)(C)C=CCC1CC1 + ClCl -> CC(C)(C)C=CCC1CC1Cl + Cl	chlorination of a saturated carbon	-120.9	-116.7
N#Cc1ccc(C#N)nn1 + ClCl -> N#Cc1cc(Cl)c(C#N)nn1 + Cl	chlorination of the aromatic ring	-107.6	-107.2
N#Cc1ccc(C#N)nn1 + O[N+](=O)[O-] -> N#Cc1cc([N+](=O)[O-])c(C#N)nn1 + O	nitration of the aromatic ring with nitric acid	-71.9	-68.1
N#Cc1ccc(C#N)nn1 + C -> C#N + Cc1ccc(C#N)nn1	exchange of groups with methane	-1.8	-7.8
N#Cc1ccc(C#N)nn1 + O -> N#Cc1ccc(C(N)=O)nn1	addition of water to the C≡N bond	-116.1	-69.8
CC#CC1C(=O)OCC1C(N)=O + O -> CC#CC1C(=O)OCC1C(=O)O + N	hydrolysis of the C(=O)-N bond	14.3	14.4
CC#CC1C(=O)OCC1C(N)=O + C -> CC#CC1C(=O)OCC1C + NC=O	exchange of groups with methane	33.4	23.0
CC#CC1C(=O)OCC1C(N)=O + ClCl -> CC#CC1(Cl)C(=O)OCC1C(N)=O + Cl	chlorination of a saturated carbon	-104.5	-100.7
CC#CC1C(=O)OCC1C(N)=O + [H][H] -> CC=CC1C(=O)OCC1C(N)=O	hydrogenation of the C#C bond to C=C	-169.3	-128.5